# Geometry and vibrations (calculated, isolated molecules, Å, at the energy minimum)

## C[C@H](c1ccccc1)[C@@]1([Si](C)(C)C)CN1, C13H21NSi

36
C[C@H](c1ccccc1)[C@@]1([Si](C)(C)C)CN1
H 2.06 -0.75 1.87
H 2.40 1.07 3.50
H 2.65 -0.29 -0.53
H -2.05 0.36 1.46
C 0.45 2.08 -0.81
H -1.02 0.92 -3.53
C -1.08 0.52 1.92
H 0.51 2.55 4.12
C 2.28 -0.25 -1.56
H 1.03 2.81 -1.37
H 2.35 -1.26 -1.98
C -0.64 -0.82 -0.82
H 0.77 -1.88 0.37
C 0.36 1.75 3.41
H -1.44 -1.48 -2.78
H 2.96 0.39 -2.13
H -2.18 -2.11 1.09
Si 0.54 0.41 -1.63
C -1.16 -2.48 1.07
C 1.42 0.92 3.06
N -2.09 -0.52 -0.92
C -0.89 1.54 2.83
C -0.01 -0.31 1.55
H 0.18 -0.29 -4.01
C -0.21 -1.41 0.53
H -1.72 2.18 3.10
H -1.85 -2.59 -1.41
C -1.53 -1.61 -1.71
H -0.58 2.44 -0.76
H -0.87 -2.75 2.08
H -2.24 0.29 -1.51
C 0.03 0.62 -3.43
H -1.13 -3.39 0.46
H 0.83 2.05 0.21
H 0.63 1.41 -3.88
C 1.23 -0.11 2.14

Harmonic vibrations (cm^-1): 46, 56, 62, 97, 122, 148, 166, 183, 184, 190, 197, 209, 231, 234, 241, 294, 299, 331, 350, 396, 413, 415, 548, 587, 625, 634, 676, 678, 697, 700, 716, 759, 768, 778, 779, 832, 858, 862, 864, 868, 880, 930, 938, 987, 993, 1004, 1009, 1020, 1048, 1055, 1078, 1102, 1114, 1135, 1172, 1199, 1221, 1257, 1264, 1285, 1288, 1294, 1296, 1317, 1345, 1359, 1376, 1402, 1455, 1459, 1460, 1468, 1473, 1476, 1488, 1500, 1507, 1526, 1531, 1629, 1651, 3020, 3023, 3024, 3027, 3043, 3099, 3101, 3108, 3112, 3116, 3118, 3119, 3128, 3137, 3163, 3178, 3188, 3197, 3205, 3223, 3479
Zero-point energy: 194.3 kcal/mol
Entropy at 298.15 K (vibrations below 60 cm^-1 counted as 60): 547.9 J/(mol K)
Rotational constants (GHz): 0.787, 0.439, 0.370

## C[C@H](c1ccccc1)[C@]12CC[C@@H](OC(F)(F)F)C[C@H]1SCNC2, C17H22F3NOS

45
C[C@H](c1ccccc1)[C@]12CC[C@@H](OC(F)(F)F)C[C@H]1SCNC2
F 4.09 1.11 3.66
C 0.10 -0.39 -0.06
H 1.14 -0.11 -3.41
H -2.24 -2.75 0.46
H -2.08 3.31 -3.36
F 2.74 2.77 3.60
C 0.02 -0.51 -1.62
C -1.07 1.60 -2.55
C 1.62 -0.90 1.96
H 0.54 2.36 2.07
C -2.17 2.27 -3.08
H 2.22 -0.76 -0.08
C -1.16 0.25 -2.19
H 0.96 1.57 -0.19
H -0.27 -3.18 1.86
C -0.31 -3.27 0.76
F 2.91 1.59 5.39
C 1.71 0.58 2.27
H -1.14 -0.91 1.65
C 0.44 1.30 1.86
H -0.17 -1.56 -1.82
H 2.09 -0.90 -2.15
C -1.17 -1.02 0.55
C 1.32 -0.15 -2.33
H -4.40 -0.27 -3.08
H 0.84 -1.33 2.58
H 2.57 1.01 1.76
S 1.32 -2.91 0.08
H -2.04 -0.47 0.20
H -0.76 1.58 0.10
H -0.14 2.14 -2.43
C -3.38 1.60 -3.27
H -4.23 2.12 -3.69
C 2.89 1.53 4.07
O 1.91 0.71 3.70
H 1.72 0.82 -2.03
C -2.37 -0.40 -2.40
H -0.51 -4.31 0.52
H 2.56 -1.39 2.23
H -0.38 0.93 2.48
C -3.47 0.26 -2.93
H -2.44 -1.45 -2.14
C 0.17 1.08 0.38
N -1.33 -2.42 0.17
C 1.35 -1.13 0.47

Harmonic vibrations (cm^-1): 16, 35, 40, 52, 75, 79, 135, 141, 162, 182, 190, 217, 228, 244, 266, 281, 297, 325, 349, 361, 389, 403, 415, 418, 451, 454, 481, 488, 515, 542, 557, 586, 620, 629, 633, 651, 678, 685, 707, 718, 771, 783, 796, 832, 854, 867, 884, 894, 916, 937, 956, 972, 978, 986, 994, 1007, 1016, 1021, 1037, 1048, 1055, 1076, 1076, 1087, 1117, 1125, 1144, 1159, 1166, 1172, 1178, 1179, 1193, 1202, 1218, 1237, 1248, 1269, 1291, 1292, 1305, 1310, 1322, 1331, 1332, 1350, 1352, 1354, 1369, 1385, 1390, 1399, 1402, 1416, 1433, 1475, 1486, 1488, 1491, 1492, 1506, 1511, 1517, 1519, 1532, 1629, 1651, 2973, 2978, 3030, 3040, 3051, 3056, 3060, 3065, 3085, 3086, 3088, 3105, 3108, 3113, 3113, 3120, 3172, 3176, 3186, 3193, 3205, 3521
Zero-point energy: 234.4 kcal/mol
Entropy at 298.15 K (vibrations below 60 cm^-1 counted as 60): 614.0 J/(mol K)
Rotational constants (GHz): 0.394, 0.135, 0.114

## C[C@H](c1ccccc1)[C@]12CCCCC[C@H]1CCS2, C17H24S

42
C[C@H](c1ccccc1)[C@]12CCCCC[C@H]1CCS2
H -1.13 -2.54 -0.90
C 0.51 -2.53 2.82
C 0.28 1.66 -1.65
H 1.09 3.61 -1.43
H -2.95 1.23 0.68
C 0.66 2.86 -0.77
C -1.34 0.19 -0.22
C 1.21 -0.02 0.04
H 1.07 1.50 -2.38
H -1.18 3.95 -0.70
C -1.26 2.55 0.90
C -0.48 3.50 0.00
S -0.01 -0.94 -2.31
H 1.16 0.76 0.81
C 1.07 -1.33 0.78
H -3.09 -1.09 -0.41
C 0.04 0.30 -0.94
H -1.16 -0.32 0.72
H 1.78 -2.58 -0.82
C 0.63 -1.34 2.10
H -0.59 2.05 1.61
C 1.42 -2.56 0.20
H -1.94 -2.32 -2.46
H -0.08 4.31 0.61
H -2.73 -0.11 -1.85
C -2.06 1.50 0.11
C -1.44 -1.81 -1.65
H 0.16 -2.50 3.85
H -2.43 1.96 -0.81
H 1.56 -4.68 0.44
H 0.74 -4.66 2.77
C 0.83 -3.74 2.22
C 1.29 -3.74 0.91
H 1.46 2.58 -0.08
C 2.58 0.08 -0.63
C -2.28 -0.70 -1.04
H -0.61 1.89 -2.23
H 2.65 -0.61 -1.47
H 3.36 -0.18 0.08
H -1.96 3.14 1.50
H 0.38 -0.40 2.58
H 2.78 1.08 -1.00

Harmonic vibrations (cm^-1): 28, 66, 74, 102, 145, 164, 198, 222, 227, 244, 250, 260, 295, 313, 339, 352, 382, 402, 416, 439, 475, 509, 517, 539, 562, 612, 628, 638, 715, 721, 751, 774, 800, 832, 845, 859, 861, 885, 907, 925, 933, 952, 980, 988, 989, 1004, 1013, 1021, 1034, 1036, 1053, 1059, 1081, 1085, 1097, 1114, 1127, 1144, 1154, 1172, 1177, 1204, 1210, 1227, 1235, 1238, 1268, 1292, 1302, 1306, 1312, 1324, 1330, 1348, 1365, 1376, 1381, 1385, 1389, 1396, 1402, 1406, 1413, 1480, 1482, 1485, 1490, 1493, 1495, 1503, 1506, 1509, 1516, 1532, 1628, 1650, 3014, 3015, 3018, 3029, 3029, 3034, 3040, 3044, 3050, 3053, 3062, 3065, 3068, 3073, 3084, 3086, 3118, 3120, 3128, 3159, 3179, 3189, 3203, 3210
Zero-point energy: 235.1 kcal/mol
Entropy at 298.15 K (vibrations below 60 cm^-1 counted as 60): 527.7 J/(mol K)
Rotational constants (GHz): 0.589, 0.309, 0.288

## C[C@H](c1ccccc1)[C@]12CCCCC[C@@H]1CCS2, C17H24S

42
C[C@H](c1ccccc1)[C@]12CCCCC[C@@H]1CCS2
H -1.79 -2.23 -1.44
H -1.97 -0.64 -0.70
C 2.03 -1.25 0.86
H 2.00 0.99 2.30
H 0.75 2.23 2.34
C 0.41 0.71 0.84
H 3.88 -0.57 -2.00
H 1.04 1.18 0.08
S -0.41 -1.79 1.86
H 2.29 -1.10 1.91
C 3.09 -0.60 -0.02
C -1.76 -2.25 0.72
H -4.51 2.79 -0.03
H 3.13 0.48 0.16
C 0.40 -0.60 -2.00
C 0.93 1.17 2.21
C -2.03 1.07 1.52
C -2.49 2.62 -0.74
H -1.85 0.48 2.41
H -0.43 2.29 -1.19
H -2.71 -1.92 1.13
H 0.43 0.64 3.01
C 1.82 -0.04 -2.17
C -1.45 -1.60 -0.62
H -4.08 1.43 2.00
C -3.53 2.37 0.15
H 0.52 -2.36 -0.80
H 0.19 -1.29 -2.82
H 2.01 0.03 -3.24
C -3.29 1.61 1.29
H 2.80 -1.92 -1.71
H 4.05 -0.99 0.31
H 2.06 -2.34 0.71
C -1.23 2.08 -0.50
H -1.77 -3.34 0.65
C 2.94 -0.85 -1.52
C -0.98 1.28 0.62
H -0.32 0.22 -2.12
H 1.87 0.98 -1.79
C 0.57 -0.82 0.64
C 0.06 -1.37 -0.72
H -2.66 3.23 -1.61

Harmonic vibrations (cm^-1): 44, 62, 76, 96, 138, 167, 184, 202, 219, 232, 238, 246, 281, 317, 342, 351, 374, 413, 420, 454, 493, 510, 518, 554, 570, 614, 627, 654, 718, 723, 757, 778, 796, 806, 825, 860, 865, 885, 912, 920, 936, 951, 972, 992, 1000, 1005, 1014, 1023, 1037, 1050, 1052, 1073, 1084, 1090, 1105, 1110, 1123, 1130, 1161, 1172, 1194, 1202, 1212, 1233, 1239, 1243, 1266, 1290, 1292, 1304, 1316, 1327, 1338, 1346, 1368, 1375, 1383, 1384, 1389, 1394, 1396, 1406, 1409, 1485, 1487, 1488, 1492, 1497, 1499, 1507, 1508, 1514, 1517, 1531, 1628, 1650, 3004, 3017, 3021, 3024, 3028, 3036, 3040, 3050, 3057, 3063, 3064, 3068, 3069, 3081, 3083, 3100, 3117, 3119, 3123, 3163, 3178, 3188, 3201, 3208
Zero-point energy: 235.2 kcal/mol
Entropy at 298.15 K (vibrations below 60 cm^-1 counted as 60): 530.5 J/(mol K)
Rotational constants (GHz): 0.583, 0.336, 0.298